## Bond dissociation enthalpy by substituent (computed, gas phase, 298.15 K, ±0.6 kcal/mol)

substituent: molecule, product, bond dissociation enthalpy (kcal/mol)
- formyl: O=CCC(O)c1ccncc1, O=C[CH]C(O)c1ccncc1 + [H], 93.6
- amino: NCC(O)c1ccncc1, N[CH]C(O)c1ccncc1 + [H], 93.9
- carboxy: O=C(O)CC(O)c1ccncc1, O=C(O)[CH]C(O)c1ccncc1 + [H], 97.1
- acetoxy: CC(=O)OCC(O)c1ccncc1, CC(=O)O[CH]C(O)c1ccncc1 + [H], 100.1
- methoxymethyl: COCCC(O)c1ccncc1, COC[CH]C(O)c1ccncc1 + [H], 101.4
- H: CC(O)c1ccncc1, [CH2]C(O)c1ccncc1 + [H], 103.1

- methylsulfinyl: CS(=O)CC(=S)OCN, CS(=O)C[C]=S + NC[O], 94.7
- trimethylsilyl: C[Si](C)(C)CC(=S)OCN, C[Si](C)(C)C[C]=S + NC[O], 95.1
- H: CC(=S)OCN, C[C]=S + NC[O], 96.1
- cyanomethyl: N#CCCC(=S)OCN, N#CCC[C]=S + NC[O], 96.4
- methylthio: CSCC(=S)OCN, CSC[C]=S + NC[O], 96.7
- benzyl: NCOC(=S)CCc1ccccc1, NC[O] + S=[C]CCc1ccccc1, 97.0
- 4-nitrophenyl: NCOC(=S)Cc1ccc([N+](=O)[O-])cc1, NC[O] + O=[N+]([O-])c1ccc(C[C]=S)cc1, 97.8